## Conformers (computed, gas phase, atoms numbered as in the SMILES, hydrogens last, ±0.1 kcal/mol)

### COc1c[nH]c(Oc2cc(Cl)cc(C(=O)N/C=N\O)c2)n1

conformer: shape | ΔE (kcal/mol)
- 1: C1-O2-C3-C4 -180°; N5-C6-O7-C8 166°; C6-O7-C8-C9 154°; C12-C13-C14-O15 22°; C13-C14-N16-C17 -179° | 0.00
- 2: C1-O2-C3-C4 0°; N5-C6-O7-C8 170°; C6-O7-C8-C9 166°; C12-C13-C14-O15 19°; C13-C14-N16-C17 -179° | 0.63
- 3: C1-O2-C3-C4 1°; N5-C6-O7-C8 173°; C6-O7-C8-C9 150°; C12-C13-C14-O15 23°; C13-C14-N16-C17 -180° | 0.65
- 4: C1-O2-C3-C4 179°; N5-C6-O7-C8 -161°; C6-O7-C8-C9 36°; C12-C13-C14-O15 20°; C13-C14-N16-C17 -179° | 1.36
- 5: C1-O2-C3-C4 1°; N5-C6-O7-C8 168°; C6-O7-C8-C9 -28°; C12-C13-C14-O15 163°; C13-C14-N16-C17 179° | 1.50

### C[C@@H](CCN(C)C)C(=O)O

- 1: C1-C2-C3-C4 174°; C2-C3-C4-N5 44°; C3-C4-N5-C6 -173°; C1-C2-C8-O9 -19°; C2-C8-O10-H25 9°; hydrogen bond O10-H···N5 1.83 Å | 0.00
- 2: C1-C2-C3-C4 -142°; C2-C3-C4-N5 -66°; C3-C4-N5-C6 -79°; C1-C2-C8-O9 -4°; C2-C8-O10-H25 6°; hydrogen bond O10-H···N5 1.74 Å | 0.61
- 3: C1-C2-C3-C4 40°; C2-C3-C4-N5 65°; C3-C4-N5-C6 77°; C1-C2-C8-O9 103°; C2-C8-O10-H25 -7°; hydrogen bond O10-H···N5 1.71 Å | 1.49
- 4: C1-C2-C3-C4 -61°; C2-C3-C4-N5 -51°; C3-C4-N5-C6 -65°; C1-C2-C8-O9 -17°; C2-C8-O10-H25 178° | 2.07
- 5: C1-C2-C3-C4 -171°; C2-C3-C4-N5 -63°; C3-C4-N5-C6 160°; C1-C2-C8-O9 102°; C2-C8-O10-H25 177° | 2.47

### C#CC/C=N\OC(=O)CF

- 1: C2-C3-C4-N5 178°; C4-N5-O6-C7 -180°; N5-O6-C7-O8 -180°; O6-C7-C9-F10 180° | 0.00
- 2: C2-C3-C4-N5 179°; C4-N5-O6-C7 -179°; N5-O6-C7-O8 1°; O6-C7-C9-F10 2° | 0.87
- 3: C2-C3-C4-N5 106°; C4-N5-O6-C7 179°; N5-O6-C7-O8 -2°; O6-C7-C9-F10 179° | 2.56

### Cc1ccc([C@@H]2C[C@@H]2C(C)(C)C)cc1

- 1: C4-C5-C6-C7 157°; C7-C8-C9-C10 85° | 0.00
- 2: C4-C5-C6-C7 -25°; C7-C8-C9-C10 -36° | 0.00

### Cc1ccc([C@@H]2C[C@H]2C(C)(C)C)cc1

- 1: C4-C5-C6-C7 -151°; C7-C8-C9-C10 150° | 0.00
- 2: C4-C5-C6-C7 -27°; C7-C8-C9-C10 43° | 0.93

### CC(=O)N[C@@H](O)C(=O)OCCN

- 1: C1-C2-N4-C5 -177°; C2-N4-C5-O6 58°; N4-C5-O6-H18 -62°; N4-C5-C7-O8 -1°; C5-C7-O9-C10 178°; hydrogen bond O6-H···O3 2.12 Å | 0.00
- 2: C1-C2-N4-C5 174°; C2-N4-C5-O6 -79°; N4-C5-O6-H18 115°; N4-C5-C7-O8 -132°; C5-C7-O9-C10 -177°; hydrogen bond O6-H···O8 2.05 Å | 1.98
- 3: C1-C2-N4-C5 -177°; C2-N4-C5-O6 -168°; N4-C5-O6-H18 78°; N4-C5-C7-O8 -61°; C5-C7-O9-C10 177°; hydrogen bond N12-H···O3 2.11 Å | 2.18
- 4: C1-C2-N4-C5 169°; C2-N4-C5-O6 -177°; N4-C5-O6-H18 -171°; N4-C5-C7-O8 -30°; C5-C7-O9-C10 -175° | 3.92